Calculated bonds broken and formed (isolated molecules, 298.15 K, bond dissociation enthalpies in kJ/mol, ±3 kJ/mol)

CC(CS(C)=O)OC(=O)CCC(=O)O + S → O=C(O)S + CCC(=O)OC(C)CS(C)=O; broken C-C in CC(CS(C)=O)OC(=O)CCC(=O)O 406.6, S-H in S 380.5; formed C-S in O=C(O)S 326.6, C-H in CCC(=O)OC(C)CS(C)=O 430.6; ΔH 787.1 - 757.2 = 29.9 kJ/mol